# Bond lengths and angles (computed, isolated molecules, atoms numbered as in the SMILES, hydrogens last)

## COc1ccc([C@@H](C#N)CC(F)(F)F)cc1

bond: length (Å)
C1-O2: 1.416
O2-C3: 1.356
C3:C4: 1.391
C4:C5: 1.395
C5:C6: 1.386
C6-C7: 1.518
C7-C8: 1.467
C8#N9: 1.156
C7-C10: 1.538
C10-C11: 1.506
C11-F12: 1.342
C11-F13: 1.333
C11-F14: 1.337
C6:C15: 1.398
C15:C16: 1.381
C16:C3: 1.398

angle: value (degrees)
C1-O2-C3: 117.0
O2-C3-C4: 124.6
O2-C3-C16: 115.7
C4-C3-C16: 119.7
C3-C4-C5: 119.6
C4-C5-C6: 121.0
C5-C6-C7: 122.5
C5-C6-C15: 118.7
C7-C6-C15: 118.7
C6-C7-C8: 111.0
C6-C7-C10: 110.1
C8-C7-C10: 111.3
C7-C8-N9: 177.7
C7-C10-C11: 113.9

## CN(CC(=O)c1cccnc1)c1ccc(/C=N/O)cc1

bond: length (Å)
C1-N2: 1.451
N2-C3: 1.435
C3-C4: 1.529
C4=O5: 1.212
C4-C6: 1.492
C6:C7: 1.395
C7:C8: 1.383
C8:C9: 1.393
C9:N10: 1.334
N10:C11: 1.335
N2-C12: 1.390
C12:C13: 1.409
C13:C14: 1.381
C14:C15: 1.398
C15-C16: 1.458
C16=N17: 1.278
N17-O18: 1.404
C15:C19: 1.392
C19:C20: 1.388
C11:C6: 1.394
C20:C12: 1.402

angle: value (degrees)
C1-N2-C3: 115.7
C1-N2-C12: 118.0
C3-N2-C12: 118.6
N2-C3-C4: 113.7
C3-C4-O5: 120.5
C3-C4-C6: 118.5
O5-C4-C6: 121.0
C4-C6-C7: 119.0
C4-C6-C11: 122.9
C7-C6-C11: 118.1
C6-C7-C8: 118.6
C7-C8-C9: 118.5
C8-C9-N10: 123.8
C9-N10-C11: 117.0

## CN(CC(=O)c1cccnc1)c1ccc(/C=N\O)cc1

bond: length (Å)
C1-N2: 1.451
N2-C3: 1.434
C3-C4: 1.530
C4=O5: 1.211
C4-C6: 1.492
C6:C7: 1.395
C7:C8: 1.383
C8:C9: 1.393
C9:N10: 1.334
N10:C11: 1.335
N2-C12: 1.387
C12:C13: 1.405
C13:C14: 1.382
C14:C15: 1.400
C15-C16: 1.460
C16=N17: 1.282
N17-O18: 1.403
C15:C19: 1.401
C19:C20: 1.385
C11:C6: 1.394
C20:C12: 1.405

angle: value (degrees)
C1-N2-C3: 116.3
C1-N2-C12: 118.5
C3-N2-C12: 118.6
N2-C3-C4: 113.6
C3-C4-O5: 120.5
C3-C4-C6: 118.5
O5-C4-C6: 121.0
C4-C6-C7: 119.0
C4-C6-C11: 122.8
C7-C6-C11: 118.1
C6-C7-C8: 118.6
C7-C8-C9: 118.6
C8-C9-N10: 123.8
C9-N10-C11: 117.0